Conformers of C=CCC[C@@H](O)c1ccccc1 (calculated, isolated molecules, atoms numbered as in the SMILES, hydrogens last, machine-learned potential, ±0.004 eV)

conformer,shape,energy above the lowest (eV)
1,C1-C2-C3-C4 125°; C2-C3-C4-C5 -64°; C3-C4-C5-O6 178°; C4-C5-O6-H21 175°; C4-C5-C7-C8 -69°,0.000
2,C1-C2-C3-C4 -115°; C2-C3-C4-C5 66°; C3-C4-C5-O6 61°; C4-C5-O6-H21 179°; C4-C5-C7-C8 -81°,0.005
3,C1-C2-C3-C4 -118°; C2-C3-C4-C5 -176°; C3-C4-C5-O6 62°; C4-C5-O6-H21 177°; C4-C5-C7-C8 100°,0.022
4,C1-C2-C3-C4 -118°; C2-C3-C4-C5 -177°; C3-C4-C5-O6 176°; C4-C5-O6-H21 173°; C4-C5-C7-C8 108°,0.025
5,C1-C2-C3-C4 120°; C2-C3-C4-C5 179°; C3-C4-C5-O6 176°; C4-C5-O6-H21 174°; C4-C5-C7-C8 -71°,0.026